## Reaction energies (calculated, gas phase, 298.15 K, machine-learned potential, ±0.7 kcal/mol)

reaction	type	ΔH (kcal/mol)	ΔG (kcal/mol)
OCc1nc(C(F)(F)F)co1 = O=Cc1nc(C(F)(F)F)co1 + hydrogen, [H][H]	loss of hydrogen from the alcohol	20.6	12.4
OCc1nc(C(F)(F)F)co1 + nitric acid, O[N+](=O)[O-] = O=[N+]([O-])c1oc(CO)nc1C(F)(F)F + water, O	nitration of the aromatic ring with nitric acid	-16.0	-14.4